A distorted molecule, computed positions (Å), displacements from the relaxed shape (Å), forces (eV/Å, ±0.009) and work on the way back, half of force times distance (eV). Atoms in the order of the SMILES, hydrogens last

## CP(C)/C(Cc1ccc([N+](=O)[O-])cc1)=N/O

atom x y z dx dy dz Fx Fy Fz work
C1 0.045 1.824 1.582 0.003 0.016 -0.009 -0.640 -1.276 0.642 0.014
P2 -0.073 2.911 0.132 0.005 0.003 0.012 -0.681 0.252 0.090 0.001
C3 1.581 3.604 0.116 -0.032 0.001 0.012 1.657 -0.493 -0.970 0.033
C4 0.029 1.665 -1.164 -0.017 0.016 0.035 1.894 0.000 -2.325 0.057
C5 -1.075 0.665 -1.350 0.007 0.009 -0.008 -1.088 0.337 0.633 0.005
C6 -0.829 -0.594 -0.555 0.020 0.030 0.020 -0.132 -0.567 -0.226 0.012
C7 -1.867 -1.134 0.235 0.003 0.024 0.022 0.529 0.251 -0.665 0.004
C8 -1.641 -2.326 0.897 0.043 0.011 -0.025 -3.387 0.114 1.344 0.089
C9 -0.455 -2.963 0.808 0.003 0.010 -0.023 0.444 -2.256 1.234 0.025
N10 -0.217 -4.277 1.572 0.030 -0.060 -0.009 -3.456 3.368 -0.313 0.151
O11 0.837 -4.773 1.531 -0.014 -0.026 0.029 3.303 -1.694 -0.309 0.006
O12 -1.175 -4.634 2.226 0.007 0.012 -0.014 -0.476 -0.738 0.455 0.009
C13 0.557 -2.491 0.081 -0.022 -0.020 0.021 2.552 1.607 -2.320 0.069
C14 0.387 -1.287 -0.658 0.012 0.005 -0.015 -0.759 -0.485 1.127 0.014
N15 1.046 1.763 -2.015 0.006 0.028 -0.013 -1.630 -0.344 1.509 0.020
O16 0.984 0.761 -3.021 0.011 -0.011 0.014 0.295 0.425 -0.135 0.002
H17 0.909 1.135 1.551 -0.007 -0.023 0.001 -0.248 0.427 -0.019 0.004
H18 -0.871 1.165 1.671 -0.017 -0.030 -0.010 0.916 0.880 -0.053 0.021
H19 0.108 2.456 2.477 0.003 0.016 0.001 -0.049 -0.211 -0.170 0.002
H20 2.379 2.814 0.121 0.005 -0.010 -0.013 -0.743 0.549 0.113 0.005
H21 1.755 4.168 -0.820 0.000 -0.033 -0.027 -0.227 -0.108 0.563 0.006
H22 1.737 4.248 0.970 0.022 -0.004 -0.002 -0.105 0.239 0.175 0.002
H23 -2.041 1.101 -0.954 -0.040 -0.021 0.032 0.992 -0.264 -0.588 0.026
H24 -1.198 0.434 -2.419 0.011 0.007 -0.018 0.058 0.101 0.384 0.003
H25 -2.849 -0.644 0.258 -0.029 0.001 -0.018 0.525 -0.238 0.155 0.009
H26 -2.479 -2.749 1.511 -0.015 0.011 -0.024 1.121 0.297 -0.657 -0.001
H27 1.516 -3.016 0.009 -0.002 -0.016 -0.010 -0.531 0.133 0.159 0.001
H28 1.168 -0.860 -1.260 0.000 0.028 -0.004 0.252 -0.145 -0.110 0.002
H29 1.726 1.022 -3.590 -0.006 0.013 -0.016 -0.388 -0.161 0.278 0.002

Sum of the work: 0.591 eV. Energy above the relaxed shape: 0.595 eV